Calculated tautomeric equilibria (isolated molecules, 298.15 K, machine-learned potential, ±0.5 kcal/mol)

tautomer A: tautomer B, ΔH (A to B) (kcal/mol), ΔG (A to B) (kcal/mol), B at equilibrium (%)
CC(=O)CC(=O)C=CCC=O: C=C(O)C=C(O)C=CCC=O, 13.8, 14.5, <1
CC(=O)CC(=O)C=CCC=O: CC(O)=CC(=O)C=CCC=O, -2.7, -1.5, 92
CC(=O)CC(=O)C=CCC=O: CC(O)=CC(=O)CC=CC=O, -5.0, -4.0, >99
CC(=O)CC(=O)C=CCC=O: CC(O)=CC(=O)C=CC=CO, -0.7, 0.5, 31
CC(=O)CC(=O)C=CCCN: C=C(O)C=C(O)CC=CCN, 14.8, 16.9, <1
CC(=O)CC(=O)C=CCCN: CC(=O)CC(O)=CC=CCN, 6.4, 6.5, <1
CC(=O)CC(=O)C=CCCN: CC(O)=CC(O)=CC=CCN, 12.5, 12.9, <1
CC(=O)CC(=O)C=CCCN: CC(=O)C=C(O)CC=CCN, -0.4, -0.2, 60